Bonds broken and formed (computed, gas phase, 298.15 K, bond dissociation enthalpies in kJ/mol, ±1.7 kJ/mol):

CC=C=CCl + hydrogen, [H][H] -> C=C=CCl + methane, C
Broken: C-C in CC=C=CCl 330.0, H-H in hydrogen, [H][H] 435.4
Formed: C-H in C=C=CCl 370.4, C-H in methane, C 438.0
ΔH = 765.4 - 808.4 = -43.0 kJ/mol